## Calculated conformers (gas phase, atoms numbered as in the SMILES, hydrogens last, machine-learned potential, ±0.4 kJ/mol)

### C=C(C)/C=C/C(=O)CCC(=O)O

| conformer | shape | energy above the lowest (kJ/mol) |
| --- | --- | --- |
| 1 | C1-C2-C4-C5 179°; C4-C5-C6-O7 179°; C5-C6-C8-C9 -174°; C6-C8-C9-C10 68°; C8-C9-C10-O11 16° | 0.00 |
| 2 | C1-C2-C4-C5 -179°; C4-C5-C6-O7 0°; C5-C6-C8-C9 -174°; C6-C8-C9-C10 68°; C8-C9-C10-O11 18° | 0.60 |
| 3 | C1-C2-C4-C5 180°; C4-C5-C6-O7 180°; C5-C6-C8-C9 179°; C6-C8-C9-C10 -180°; C8-C9-C10-O11 1° | 1.88 |
| 4 | C1-C2-C4-C5 180°; C4-C5-C6-O7 0°; C5-C6-C8-C9 -180°; C6-C8-C9-C10 180°; C8-C9-C10-O11 0° | 2.97 |

### C=C(C)/C=C\C(=O)CCC(=O)O

| conformer | shape | energy above the lowest (kJ/mol) |
| --- | --- | --- |
| 1 | C1-C2-C4-C5 -44°; C4-C5-C6-O7 136°; C5-C6-C8-C9 179°; C6-C8-C9-C10 -67°; C8-C9-C10-O11 -18° | 0.00 |
| 2 | C1-C2-C4-C5 172°; C4-C5-C6-O7 -37°; C5-C6-C8-C9 -178°; C6-C8-C9-C10 -177°; C8-C9-C10-O11 6° | 1.67 |
| 3 | C1-C2-C4-C5 172°; C4-C5-C6-O7 -39°; C5-C6-C8-C9 175°; C6-C8-C9-C10 177°; C8-C9-C10-O11 -4° | 1.75 |
| 4 | C1-C2-C4-C5 -55°; C4-C5-C6-O7 153°; C5-C6-C8-C9 -141°; C6-C8-C9-C10 66°; C8-C9-C10-O11 -2° | 2.17 |
| 5 | C1-C2-C4-C5 -52°; C4-C5-C6-O7 -38°; C5-C6-C8-C9 -168°; C6-C8-C9-C10 66°; C8-C9-C10-O11 13° | 3.38 |

### CC(=O)NN1CC[C@H](Br)CC1=O

| conformer | shape | energy above the lowest (kJ/mol) |
| --- | --- | --- |
| 1 | C1-C2-N4-N5 -166°; C2-N4-N5-C6 -82° | 0.00 |
| 2 | C1-C2-N4-N5 -164°; C2-N4-N5-C6 -86° | 0.31 |
| 3 | C1-C2-N4-N5 166°; C2-N4-N5-C6 80° | 2.26 |
| 4 | C1-C2-N4-N5 163°; C2-N4-N5-C6 85° | 5.40 |
| 5 | C1-C2-N4-N5 -20°; C2-N4-N5-C6 108° | 8.46 |

### C[Si](C)(C)C[P@H]S

| conformer | shape | energy above the lowest (kJ/mol) |
| --- | --- | --- |
| 1 | C1-Si2-C5-P6 -174°; Si2-C5-P6-S7 171°; C5-P6-S7-H20 123° | 0.00 |
| 2 | C1-Si2-C5-P6 -53°; Si2-C5-P6-S7 74°; C5-P6-S7-H20 124° | 2.38 |
| 3 | C1-Si2-C5-P6 180°; Si2-C5-P6-S7 173°; C5-P6-S7-H20 -50° | 3.07 |
| 4 | C1-Si2-C5-P6 -179°; Si2-C5-P6-S7 -85°; C5-P6-S7-H20 -51° | 6.53 |
| 5 | C1-Si2-C5-P6 -177°; Si2-C5-P6-S7 89°; C5-P6-S7-H20 -52° | 7.16 |

### O[C@H](Nc1ccccc1)N1CCCC[C@H]2Cc3ccccc3C[C@H]21

| conformer | shape | energy above the lowest (kJ/mol) |
| --- | --- | --- |
| 1 | H25-O1-C2-N3 38°; O1-C2-N3-C4 77°; C2-N3-C4-C5 157°; O1-C2-N10-C11 55° | 0.00 |
| 2 | H25-O1-C2-N3 67°; O1-C2-N3-C4 158°; C2-N3-C4-C5 27°; O1-C2-N10-C11 63° | 3.49 |
| 3 | H25-O1-C2-N3 39°; O1-C2-N3-C4 76°; C2-N3-C4-C5 158°; O1-C2-N10-C11 54° | 3.82 |
| 4 | H25-O1-C2-N3 -60°; O1-C2-N3-C4 -175°; C2-N3-C4-C5 -28°; O1-C2-N10-C11 62° | 6.03 |
| 5 | H25-O1-C2-N3 41°; O1-C2-N3-C4 85°; C2-N3-C4-C5 -20°; O1-C2-N10-C11 -44° | 7.81 |

### O[C@H](Nc1ccccc1)N1CCCC[C@H]2Cc3ccccc3C[C@@H]21

| conformer | shape | energy above the lowest (kJ/mol) |
| --- | --- | --- |
| 1 | H25-O1-C2-N3 31°; O1-C2-N3-C4 75°; C2-N3-C4-C5 -21°; O1-C2-N10-C11 56° | 0.00 |
| 2 | H25-O1-C2-N3 -49°; O1-C2-N3-C4 -76°; C2-N3-C4-C5 -149°; O1-C2-N10-C11 -52° | 9.74 |
| 3 | H25-O1-C2-N3 67°; O1-C2-N3-C4 -52°; C2-N3-C4-C5 149°; O1-C2-N10-C11 -61° | 16.49 |
| 4 | H25-O1-C2-N3 -51°; O1-C2-N3-C4 175°; C2-N3-C4-C5 167°; O1-C2-N10-C11 73° | 19.23 |
| 5 | H25-O1-C2-N3 33°; O1-C2-N3-C4 78°; C2-N3-C4-C5 -24°; O1-C2-N10-C11 61° | 19.64 |